## Reaction energies, computed (gas phase, 298.15 K, ±3 kJ/mol)

| reaction | reaction enthalpy (kJ/mol) |
| --- | --- |
| C#CCC1OC1NC(C)=O + ClCl → C#CCC1OC1NC(=O)CCl + Cl | -111.2 |
| C#CCC1OC1NC(C)=O + C → C#CC + CC(=O)NC1OC1C | 3.4 |
| CC(C=O)=NO + C#N → CC(=NO)C(O)C#N | -42.7 |
| CC(C=O)=NO + CO → COC(O)C(C)=NO | -39.3 |
| COC(=O)c1cc(NC(C)=O)ccn1 + ClCl → COC(=O)c1nccc(NC(C)=O)c1Cl + Cl | -104.0 |
| COC(=O)c1cc(NC(C)=O)ccn1 + ClCl → COC(=O)c1cc(NC(C)=O)c(Cl)cn1 + Cl | -117.9 |
| c1csc(N2CCN=N2)c1 + ClCl → ClC1CN=NN1c1cccs1 + Cl | -129.0 |
| c1csc(N2CCN=N2)c1 + ClCl → Clc1csc(N2CCN=N2)c1 + Cl | -116.6 |